# Bond strengths (computed, isolated molecules, 298.15 K, some bonds left out, from a machine-learned potential, ±0.5 kcal/mol)

## COCC(=O)OCO

{"bond": "C-O", "radicals_formed": "[CH3] (methyl radical) + [O]CC(=O)OCO", "bond_dissociation_enthalpy_kcal_per_mol": 85.3}
{"bond": "C-O", "radicals_formed": "C[O] (methoxy radical) + [CH2]C(=O)OCO", "bond_dissociation_enthalpy_kcal_per_mol": 79.1}
{"bond": "C-C", "radicals_formed": "[CH2]OC + O=[C]OCO", "bond_dissociation_enthalpy_kcal_per_mol": 88.5}
{"bond": "C-O", "radicals_formed": "COC[C]=O + [O]CO", "bond_dissociation_enthalpy_kcal_per_mol": 98.0}
{"bond": "C-O", "radicals_formed": "COCC([O])=O + [CH2]O", "bond_dissociation_enthalpy_kcal_per_mol": 94.0}
{"bond": "C-O", "radicals_formed": "[CH2]OC(=O)COC + [OH] (hydroxyl radical)", "bond_dissociation_enthalpy_kcal_per_mol": 100.7}
{"bond": "C-H", "radicals_formed": "[CH2]OCC(=O)OCO + [H] (hydrogen atom)", "bond_dissociation_enthalpy_kcal_per_mol": 97.4}
{"bond": "C-H", "radicals_formed": "CO[CH]C(=O)OCO + [H] (hydrogen atom)", "bond_dissociation_enthalpy_kcal_per_mol": 87.3}
{"bond": "C-H", "radicals_formed": "COCC(=O)O[CH]O + [H] (hydrogen atom)", "bond_dissociation_enthalpy_kcal_per_mol": 98.2}
{"bond": "O-H", "radicals_formed": "COCC(=O)OC[O] + [H] (hydrogen atom)", "bond_dissociation_enthalpy_kcal_per_mol": 107.3}

## CC(C)(C)CC(N)CC(C)(C)C

{"bond": "C-C", "radicals_formed": "[CH3] (methyl radical) + C[C](C)CC(N)CC(C)(C)C", "bond_dissociation_enthalpy_kcal_per_mol": 84.4}
{"bond": "C-C", "radicals_formed": "C[C](C)C (tert-butyl radical) + [CH2]C(N)CC(C)(C)C", "bond_dissociation_enthalpy_kcal_per_mol": 84.0}
{"bond": "C-C", "radicals_formed": "[CH2]C(C)(C)C + CC(C)(C)C[CH]N", "bond_dissociation_enthalpy_kcal_per_mol": 78.2}
{"bond": "C-N", "radicals_formed": "CC(C)(C)C[CH]CC(C)(C)C + [NH2] (amino radical)", "bond_dissociation_enthalpy_kcal_per_mol": 80.9}
{"bond": "C-H", "radicals_formed": "[CH2]C(C)(C)CC(N)CC(C)(C)C + [H] (hydrogen atom)", "bond_dissociation_enthalpy_kcal_per_mol": 101.6}
{"bond": "C-H", "radicals_formed": "CC(C)(C)[CH]C(N)CC(C)(C)C + [H] (hydrogen atom)", "bond_dissociation_enthalpy_kcal_per_mol": 98.2}
{"bond": "C-H", "radicals_formed": "CC(C)(C)C[C](N)CC(C)(C)C + [H] (hydrogen atom)", "bond_dissociation_enthalpy_kcal_per_mol": 88.5}
{"bond": "N-H", "radicals_formed": "CC(C)(C)CC([NH])CC(C)(C)C + [H] (hydrogen atom)", "bond_dissociation_enthalpy_kcal_per_mol": 97.5}

## COC(=O)OCC=O

{"bond": "C-O", "radicals_formed": "[CH3] (methyl radical) + [O]C(=O)OCC=O", "bond_dissociation_enthalpy_kcal_per_mol": 89.3}
{"bond": "C-O", "radicals_formed": "C[O] (methoxy radical) + O=[C]OCC=O", "bond_dissociation_enthalpy_kcal_per_mol": 103.9}
{"bond": "C-O", "radicals_formed": "CO[C]=O + [O]CC=O", "bond_dissociation_enthalpy_kcal_per_mol": 102.0}
{"bond": "C-O", "radicals_formed": "COC([O])=O + [CH2]C=O", "bond_dissociation_enthalpy_kcal_per_mol": 80.0}
{"bond": "C-C", "radicals_formed": "[CH2]OC(=O)OC + [CH]=O (formyl radical)", "bond_dissociation_enthalpy_kcal_per_mol": 81.0}
{"bond": "C-H", "radicals_formed": "[CH2]OC(=O)OCC=O + [H] (hydrogen atom)", "bond_dissociation_enthalpy_kcal_per_mol": 100.2}
{"bond": "C-H", "radicals_formed": "COC(=O)O[CH]C=O + [H] (hydrogen atom)", "bond_dissociation_enthalpy_kcal_per_mol": 88.4}
{"bond": "C-H", "radicals_formed": "COC(=O)OC[C]=O + [H] (hydrogen atom)", "bond_dissociation_enthalpy_kcal_per_mol": 89.5}

## CP(C)CP(C)C1CC1

{"bond": "C-P", "radicals_formed": "[CH3] (methyl radical) + C[P]CP(C)C1CC1", "bond_dissociation_enthalpy_kcal_per_mol": 73.6}
{"bond": "C-P", "radicals_formed": "C[P]C + [CH2]P(C)C1CC1", "bond_dissociation_enthalpy_kcal_per_mol": 69.7}
{"bond": "C-P", "radicals_formed": "[CH2]P(C)C + C[P]C1CC1", "bond_dissociation_enthalpy_kcal_per_mol": 70.0}
{"bond": "C-P", "radicals_formed": "CP(C)C[P]C1CC1 + [CH3] (methyl radical)", "bond_dissociation_enthalpy_kcal_per_mol": 74.1}
{"bond": "C-P", "radicals_formed": "C[P]CP(C)C + [CH]1CC1", "bond_dissociation_enthalpy_kcal_per_mol": 82.6}
{"bond": "C-H", "radicals_formed": "[CH2]P(C)CP(C)C1CC1 + [H] (hydrogen atom)", "bond_dissociation_enthalpy_kcal_per_mol": 98.2}
{"bond": "C-H", "radicals_formed": "CP(C)[CH]P(C)C1CC1 + [H] (hydrogen atom)", "bond_dissociation_enthalpy_kcal_per_mol": 93.6}
{"bond": "C-H", "radicals_formed": "[CH2]P(CP(C)C)C1CC1 + [H] (hydrogen atom)", "bond_dissociation_enthalpy_kcal_per_mol": 97.7}
{"bond": "C-H", "radicals_formed": "CP(C)CP(C)[C]1CC1 + [H] (hydrogen atom)", "bond_dissociation_enthalpy_kcal_per_mol": 101.1}
{"bond": "C-H", "radicals_formed": "CP(C)CP(C)C1[CH]C1 + [H] (hydrogen atom)", "bond_dissociation_enthalpy_kcal_per_mol": 108.5}

## C#CC=CC=C=O

{"bond": "C-C", "radicals_formed": "[C]#C + [CH]=CC=C=O", "bond_dissociation_enthalpy_kcal_per_mol": 141.3}
{"bond": "C-C", "radicals_formed": "[CH]=CC#C + [CH]=C=O", "bond_dissociation_enthalpy_kcal_per_mol": 111.4}
{"bond": "C-H", "radicals_formed": "[C]#CC=CC=C=O + [H] (hydrogen atom)", "bond_dissociation_enthalpy_kcal_per_mol": 125.2}
{"bond": "C-H", "radicals_formed": "C#C[C]=CC=C=O + [H] (hydrogen atom)", "bond_dissociation_enthalpy_kcal_per_mol": 104.1}
{"bond": "C-H", "radicals_formed": "C#CC=[C]C=C=O + [H] (hydrogen atom)", "bond_dissociation_enthalpy_kcal_per_mol": 109.0}
{"bond": "C-H", "radicals_formed": "C#CC=C[C]=C=O + [H] (hydrogen atom)", "bond_dissociation_enthalpy_kcal_per_mol": 96.0}

## O=C(O)CNCC1CC1

{"bond": "C-O", "radicals_formed": "O=[C]CNCC1CC1 + [OH] (hydroxyl radical)", "bond_dissociation_enthalpy_kcal_per_mol": 108.3}
{"bond": "C-C", "radicals_formed": "O=[C]O + [CH2]NCC1CC1", "bond_dissociation_enthalpy_kcal_per_mol": 85.2}
{"bond": "C-N", "radicals_formed": "[CH2]C(=O)O + [NH]CC1CC1", "bond_dissociation_enthalpy_kcal_per_mol": 79.2}
{"bond": "C-N", "radicals_formed": "[NH]CC(=O)O + [CH2]C1CC1", "bond_dissociation_enthalpy_kcal_per_mol": 81.0}
{"bond": "C-C", "radicals_formed": "[CH2]NCC(=O)O + [CH]1CC1", "bond_dissociation_enthalpy_kcal_per_mol": 92.0}
{"bond": "C-H", "radicals_formed": "O=C(O)[CH]NCC1CC1 + [H] (hydrogen atom)", "bond_dissociation_enthalpy_kcal_per_mol": 79.4}
{"bond": "N-H", "radicals_formed": "O=C(O)C[N]CC1CC1 + [H] (hydrogen atom)", "bond_dissociation_enthalpy_kcal_per_mol": 95.5}
{"bond": "C-H", "radicals_formed": "O=C(O)CN[CH]C1CC1 + [H] (hydrogen atom)", "bond_dissociation_enthalpy_kcal_per_mol": 92.0}
{"bond": "C-H", "radicals_formed": "O=C(O)CNC[C]1CC1 + [H] (hydrogen atom)", "bond_dissociation_enthalpy_kcal_per_mol": 107.3}
{"bond": "C-H", "radicals_formed": "O=C(O)CNCC1[CH]C1 + [H] (hydrogen atom)", "bond_dissociation_enthalpy_kcal_per_mol": 109.1}